# Tautomeric equilibria, calculated (gas phase, 298.15 K, ±4 kJ/mol)

| tautomer A | tautomer B | ΔH (A to B) (kJ/mol) | ΔG (A to B) (kJ/mol) | B at equilibrium (%) |
| --- | --- | --- | --- | --- |
| ONC(CNC(O)=C1CSCO1)Cc1cnsc1 | O=C(NCC(Cc1cnsc1)NO)C1CSCO1 | -118 | -115 | >99 |
| ONC(CN=C(O)C1CSCO1)Cc1cnsc1 | O=C(NCC(Cc1cnsc1)NO)C1CSCO1 | -60 | -61 | >99 |
| O=C(N=C(O)c1nnns1)NCC(c1nsc(B(O)O)n1)[N+](=O)[O-] | O=C(NCC(c1nsc(B(O)O)n1)[N+](=O)[O-])NC(=O)c1nnns1 | -43 | -45 | >99 |
| O=[N+]([O-])C(CN=C(O)N=C(O)c1nnns1)=C1N=C(B(O)O)SN1 | O=C(NCC(c1nsc(B(O)O)n1)[N+](=O)[O-])NC(=O)c1nnns1 | -191 | -193 | >99 |
| O=C(N=C(O)c1nnns1)NCC(c1nsc(B(O)O)n1)=[N+]([O-])O | O=C(NCC(c1nsc(B(O)O)n1)[N+](=O)[O-])NC(=O)c1nnns1 | -110 | -111 | >99 |
| O=C(NC(O)=NCC(c1nsc(B(O)O)n1)[N+](=O)[O-])c1nnns1 | O=C(NCC(c1nsc(B(O)O)n1)[N+](=O)[O-])NC(=O)c1nnns1 | -66 | -66 | >99 |